# Bond dissociation enthalpies, calculated (isolated molecules, 298.15 K, some bonds left out, from a machine-learned potential, ±0.5 kcal/mol)

## Cc1ccc(C2C=CNC=C2)cc1

| bond | radicals formed | bond dissociation enthalpy (kcal/mol) |
| --- | --- | --- |
| C-C | [CH3] + [c]1ccc(C2C=CNC=C2)cc1 | 103.0 |
| C-C | Cc1cc[c]cc1 + [CH]1C=CNC=C1 | 75.1 |
| C-H | [CH2]c1ccc(C2C=CNC=C2)cc1 + [H] | 89.1 |
| C-H | Cc1[c]cc(C2C=CNC=C2)cc1 + [H] | 111.9 |
| C-H | Cc1c[c]c(C2C=CNC=C2)cc1 + [H] | 112.3 |
| C-H | Cc1ccc([C]2C=CNC=C2)cc1 + [H] | 66.2 |
| C-H | Cc1ccc(C2[C]=CNC=C2)cc1 + [H] | 113.3 |
| C-H | Cc1ccc(C2C=[C]NC=C2)cc1 + [H] | 112.3 |
| N-H | Cc1ccc(C2C=C[N]C=C2)cc1 + [H] | 81.5 |

## C=CC(OC(=O)COC(C)=O)C(F)F

| bond | radicals formed | bond dissociation enthalpy (kcal/mol) |
| --- | --- | --- |
| C-C | [CH]=C + CC(=O)OCC(=O)O[CH]C(F)F | 100.7 |
| C-O | C=C[CH]C(F)F + CC(=O)OCC([O])=O | 76.3 |
| C-O | C=CC([O])C(F)F + CC(=O)OC[C]=O | 101.2 |
| C-C | C=CC(O[C]=O)C(F)F + [CH2]OC(C)=O | 91.3 |
| C-O | [CH2]C(=O)OC(C=C)C(F)F + CC([O])=O | 82.8 |
| C-O | C=CC(OC(=O)C[O])C(F)F + C[C]=O | 101.7 |
| C-C | C=CC(OC(=O)CO[C]=O)C(F)F + [CH3] | 96.8 |
| C-C | C=C[CH]OC(=O)COC(C)=O + F[CH]F | 77.3 |
| C-F | C=CC([CH]F)OC(=O)COC(C)=O + [F] | 119.9 |
| C-H | [CH]=CC(OC(=O)COC(C)=O)C(F)F + [H] | 112.3 |
| C-H | C=[C]C(OC(=O)COC(C)=O)C(F)F + [H] | 111.2 |
| C-H | C=C[C](OC(=O)COC(C)=O)C(F)F + [H] | 86.9 |
| C-H | C=CC(OC(=O)[CH]OC(C)=O)C(F)F + [H] | 93.1 |
| C-H | [CH2]C(=O)OCC(=O)OC(C=C)C(F)F + [H] | 98.9 |
| C-H | C=CC(OC(=O)COC(C)=O)[C](F)F + [H] | 102.5 |

## CSC(=O)C(=O)O

| bond | radicals formed | bond dissociation enthalpy (kcal/mol) |
| --- | --- | --- |
| C-S | [CH3] + O=C(O)C(=O)[S] | 78.6 |
| C-S | C[S] + O=[C]C(=O)O | 77.7 |
| C-C | CS[C]=O + O=[C]O | 78.6 |
| C-O | CSC(=O)[C]=O + [OH] | 109.2 |
| C-H | [CH2]SC(=O)C(=O)O + [H] | 95.8 |

## O=C(O)c1ccc(S)s1

| bond | radicals formed | bond dissociation enthalpy (kcal/mol) |
| --- | --- | --- |
| C-C | O=[C]O + Sc1cc[c]s1 | 110.2 |
| C-S | O=C(O)c1cc[c]s1 + [SH] | 91.2 |
| C-H | O=C(O)c1[c]cc(S)s1 + [H] | 116.6 |
| C-H | O=C(O)c1c[c]c(S)s1 + [H] | 116.7 |
| S-H | O=C(O)c1ccc([S])s1 + [H] | 75.4 |

## CC(C)c1cc2ccc(C(F)(F)F)cc2o1

| bond | radicals formed | bond dissociation enthalpy (kcal/mol) |
| --- | --- | --- |
| C-C | [CH3] + C[CH]c1cc2ccc(C(F)(F)F)cc2o1 | 73.6 |
| C-C | C[CH]C + FC(F)(F)c1ccc2c[c]oc2c1 | 111.6 |
| C-C | CC(C)c1cc2cc[c]cc2o1 + F[C](F)F | 111.0 |
| C-F | CC(C)c1cc2ccc([C](F)F)cc2o1 + [F] | 119.0 |
| C-H | [CH2]C(C)c1cc2ccc(C(F)(F)F)cc2o1 + [H] | 102.7 |
| C-H | C[C](C)c1cc2ccc(C(F)(F)F)cc2o1 + [H] | 82.2 |
| C-H | CC(C)c1[c]c2ccc(C(F)(F)F)cc2o1 + [H] | 120.4 |
| C-H | CC(C)c1cc2[c]cc(C(F)(F)F)cc2o1 + [H] | 113.8 |
| C-H | CC(C)c1cc2c[c]c(C(F)(F)F)cc2o1 + [H] | 114.1 |
| C-H | CC(C)c1cc2ccc(C(F)(F)F)[c]c2o1 + [H] | 116.4 |

## O=Cc1ccc2ccoc2c1

| bond | radicals formed | bond dissociation enthalpy (kcal/mol) |
| --- | --- | --- |
| C-C | [CH]=O + [c]1ccc2ccoc2c1 | 100.0 |
| C-H | O=[C]c1ccc2ccoc2c1 + [H] | 90.9 |
| C-H | O=Cc1[c]cc2ccoc2c1 + [H] | 113.9 |
| C-H | O=Cc1c[c]c2ccoc2c1 + [H] | 113.6 |
| C-H | O=Cc1ccc2[c]coc2c1 + [H] | 120.5 |
| C-H | O=Cc1ccc2c[c]oc2c1 + [H] | 119.6 |
| C-H | O=Cc1[c]c2occc2cc1 + [H] | 115.8 |

## C=CC1(C)CCCC1

| bond | radicals formed | bond dissociation enthalpy (kcal/mol) |
| --- | --- | --- |
| C-C | [CH]=C + C[C]1CCCC1 | 95.8 |
| C-C | C=C[C]1CCCC1 + [CH3] | 71.2 |
| C-H | [CH]=CC1(C)CCCC1 + [H] | 110.6 |
| C-H | C=[C]C1(C)CCCC1 + [H] | 107.3 |
| C-H | [CH2]C1(C=C)CCCC1 + [H] | 102.0 |
| C-H | C=CC1(C)[CH]CCC1 + [H] | 97.2 |
| C-H | C=CC1(C)C[CH]CC1 + [H] | 96.2 |